# Calculated bond dissociation enthalpies (isolated molecules, 298.15 K, some bonds left out, machine-learned potential, ±0.5 kcal/mol)

## C=CN1CCOC(C)C1

{"bond": "C-C", "radicals_formed": "C=CN1C[CH]OCC1 + [CH3] (methyl radical)", "bond_dissociation_enthalpy_kcal_per_mol": 89.9}
{"bond": "C-H", "radicals_formed": "C=CN1[CH]COC(C)C1 + [H] (hydrogen atom)", "bond_dissociation_enthalpy_kcal_per_mol": 92.2}
{"bond": "C-H", "radicals_formed": "C=CN1[CH]C(C)OCC1 + [H] (hydrogen atom)", "bond_dissociation_enthalpy_kcal_per_mol": 92.2}
{"bond": "C-H", "radicals_formed": "C=CN1CCO[C](C)C1 + [H] (hydrogen atom)", "bond_dissociation_enthalpy_kcal_per_mol": 96.0}
{"bond": "C-N", "radicals_formed": "[CH]=C (vinyl radical) + CC1C[N]CCO1", "bond_dissociation_enthalpy_kcal_per_mol": 96.5}
{"bond": "C-H", "radicals_formed": "C=CN1C[CH]OC(C)C1 + [H] (hydrogen atom)", "bond_dissociation_enthalpy_kcal_per_mol": 97.4}
{"bond": "C-H", "radicals_formed": "[CH2]C1CN(C=C)CCO1 + [H] (hydrogen atom)", "bond_dissociation_enthalpy_kcal_per_mol": 103.0}
{"bond": "C-H", "radicals_formed": "C=[C]N1CCOC(C)C1 + [H] (hydrogen atom)", "bond_dissociation_enthalpy_kcal_per_mol": 107.4}
{"bond": "C-H", "radicals_formed": "[CH]=CN1CCOC(C)C1 + [H] (hydrogen atom)", "bond_dissociation_enthalpy_kcal_per_mol": 112.4}

## CSC1CCCC1O

{"bond": "C-S", "radicals_formed": "C[S] + OC1[CH]CCC1", "bond_dissociation_enthalpy_kcal_per_mol": 72.9}
{"bond": "C-S", "radicals_formed": "[CH3] (methyl radical) + OC1CCCC1[S]", "bond_dissociation_enthalpy_kcal_per_mol": 74.0}
{"bond": "C-H", "radicals_formed": "CS[C]1CCCC1O + [H] (hydrogen atom)", "bond_dissociation_enthalpy_kcal_per_mol": 92.1}
{"bond": "C-H", "radicals_formed": "CSC1CCC[C]1O + [H] (hydrogen atom)", "bond_dissociation_enthalpy_kcal_per_mol": 92.5}
{"bond": "C-H", "radicals_formed": "[CH2]SC1CCCC1O + [H] (hydrogen atom)", "bond_dissociation_enthalpy_kcal_per_mol": 94.2}
{"bond": "C-O", "radicals_formed": "CSC1[CH]CCC1 + [OH] (hydroxyl radical)", "bond_dissociation_enthalpy_kcal_per_mol": 95.2}
{"bond": "C-H", "radicals_formed": "CSC1[CH]CCC1O + [H] (hydrogen atom)", "bond_dissociation_enthalpy_kcal_per_mol": 96.7}
{"bond": "C-H", "radicals_formed": "CSC1C[CH]CC1O + [H] (hydrogen atom)", "bond_dissociation_enthalpy_kcal_per_mol": 97.0}
{"bond": "C-H", "radicals_formed": "CSC1CC[CH]C1O + [H] (hydrogen atom)", "bond_dissociation_enthalpy_kcal_per_mol": 98.7}
{"bond": "O-H", "radicals_formed": "CSC1CCCC1[O] + [H] (hydrogen atom)", "bond_dissociation_enthalpy_kcal_per_mol": 106.7}

## CCC1OCCCS1

{"bond": "C-C", "radicals_formed": "[CH2]C (ethyl radical) + [CH]1OCCCS1", "bond_dissociation_enthalpy_kcal_per_mol": 84.3}
{"bond": "C-C", "radicals_formed": "[CH3] (methyl radical) + [CH2]C1OCCCS1", "bond_dissociation_enthalpy_kcal_per_mol": 90.4}
{"bond": "C-H", "radicals_formed": "CC[C]1OCCCS1 + [H] (hydrogen atom)", "bond_dissociation_enthalpy_kcal_per_mol": 92.0}
{"bond": "C-H", "radicals_formed": "CCC1OCC[CH]S1 + [H] (hydrogen atom)", "bond_dissociation_enthalpy_kcal_per_mol": 93.4}
{"bond": "C-H", "radicals_formed": "C[CH]C1OCCCS1 + [H] (hydrogen atom)", "bond_dissociation_enthalpy_kcal_per_mol": 99.2}
{"bond": "C-H", "radicals_formed": "CCC1OC[CH]CS1 + [H] (hydrogen atom)", "bond_dissociation_enthalpy_kcal_per_mol": 99.8}
{"bond": "C-H", "radicals_formed": "[CH2]CC1OCCCS1 + [H] (hydrogen atom)", "bond_dissociation_enthalpy_kcal_per_mol": 101.6}